Acidities, calculated (isolated molecules, 298.15 K, ±0.5 kcal/mol)

**CC(=O)C=C=CCCC(=O)O**

ion formed                atom  deprotonation enthalpy (kcal/mol)
CC(=O)C=C=CCCC(=O)[O-]    O     337.0
[CH2-]C(=O)C=C=CCCC(=O)O  C     343.9
CC(=O)C=C=CC[CH-]C(=O)O   C     358.2

**N#Cc1ccc(CC(=O)SCF)cc1**

ion formed                  atom  deprotonation enthalpy (kcal/mol)
N#Cc1ccc([CH-]C(=O)SCF)cc1  C     326.0

**C#Cc1ccccc1C#N**

ion formed         atom  deprotonation enthalpy (kcal/mol)
[C-]#Cc1ccccc1C#N  C     362.7

**CC(=O)Nc1ccc(CO)cn1**

ion formed                atom  deprotonation enthalpy (kcal/mol)
CC(=O)[N-]c1ccc(CO)cn1    N     347.3
[CH2-]C(=O)Nc1ccc(CO)cn1  C     361.5
CC(=O)Nc1ccc(C[O-])cn1    O     364.1

**CCCNC(=O)c1cccc(C(N)=O)c1**

ion formed                     atom  deprotonation enthalpy (kcal/mol)
CCC[N-]C(=O)c1cccc(C(N)=O)c1   N     346.4
CCCNC(=O)c1cccc(C([NH-])=O)c1  N     348.1

**NC(C(=O)OCBr)C1CC1**

ion formed              atom  deprotonation enthalpy (kcal/mol)
[NH-]C(C(=O)OCBr)C1CC1  N     377.5

**CC=CC(C=O)c1ccc(N)cc1**

ion formed                 atom  deprotonation enthalpy (kcal/mol)
CC=C[C-](C=O)c1ccc(N)cc1   C     345.5
CC=CC(C=O)c1ccc([NH-])cc1  N     360.5

**CN(C)C(CC=O)Cc1ccncc1**

ion formed                 atom  deprotonation enthalpy (kcal/mol)
CN(C)C([CH-]C=O)Cc1ccncc1  C     353.5

**N#Cc1ccc(CC(=N)N)cc1**

ion formed                atom  deprotonation enthalpy (kcal/mol)
N#Cc1ccc(CC(=N)[NH-])cc1  N     355.5